## Geometry and vibrations of C=C(C)c1cc([N+](=O)[O-])n[nH]1, C6H7N3O2, calculated (isolated molecules, Å, at the energy minimum)

18
C=C(C)c1cc([N+](=O)[O-])n[nH]1 C6H7N3O2
C -0.8000 1.2369 -2.1898
C -0.4816 1.1504 -0.8931
C -0.5115 2.3398 0.0195
C -0.0718 -0.1094 -0.2750
C 0.4137 -0.3644 0.9937
C 0.6337 -1.7479 0.9910
N 1.1484 -2.5296 2.0941
O 1.4055 -1.9013 3.1150
O 1.2894 -3.7284 1.9412
N 0.3217 -2.3352 -0.1502
N -0.1036 -1.3176 -0.9020
H -0.7602 0.3887 -2.8592
H -1.1045 2.1793 -2.6200
H -1.1918 2.1715 0.8543
H 0.4779 2.5300 0.4366
H -0.8339 3.2265 -0.5198
H 0.5895 0.3252 1.7968
H -0.4209 -1.5145 -1.8332

Frequencies (harmonic, cm-1): 14, 56, 122, 135, 197, 256, 267, 326, 429, 478, 488, 553, 568, 631, 635, 655, 761, 775, 838, 839, 905, 941, 1003, 1021, 1029, 1073, 1112, 1220, 1234, 1358, 1367, 1414, 1432, 1462, 1473, 1490, 1506, 1508, 1590, 1608, 1698, 3042, 3106, 3142, 3154, 3242, 3299, 3674
Zero-point energy: 354 kJ/mol
Entropy at 298.15 K (vibrations below 60 cm^-1 counted as 60): 414.0 J/(mol K)
Rotational constants (GHz): 3.001, 0.629, 0.522